Geometry (calculated, gas phase, Å, at the energy minimum)

54
C16H30N4O4
H -2.9782 -3.4210 2.5446
C -2.4499 0.1819 0.8720
H 1.5193 -1.8585 -2.4010
N 0.9636 2.3313 -1.3558
H 4.3372 -0.8883 -3.0758
H 3.7454 -0.5120 -0.8248
C -2.9029 -2.5858 1.8487
H -2.6974 -0.4579 3.5685
C -1.8213 -1.1074 3.5516
H -3.8187 -2.0040 1.9471
N 0.4442 -0.4227 -0.1936
H 3.2513 -1.6540 -4.2267
O -1.8328 -0.3286 -2.1079
C -2.4431 2.2955 0.3843
C 1.3653 3.4328 0.6340
H 3.3180 0.8162 -4.4500
H -1.6175 1.6278 2.3268
H -3.3651 2.8134 0.1229
C -0.0931 -0.2459 1.0249
C 3.2847 -1.0225 -3.3353
H -0.3332 -3.2018 1.2416
H -3.4039 -0.3418 0.8474
N -1.4198 -0.8016 1.0792
H -1.9650 -1.8744 4.3135
H -3.4017 1.6373 2.2985
H 2.0662 0.7418 0.2444
C 1.4790 1.0563 -1.7985
H 2.6839 -1.6477 -0.0097
O 1.9659 2.9832 -0.5693
H 2.1649 3.9064 1.1993
C 2.6964 0.3267 -3.7015
H -2.8424 -2.9771 0.8341
H 1.6940 0.1967 -4.1269
C -1.6537 -1.7705 2.1818
C 2.7501 -0.9581 -0.8520
H -2.0277 1.6968 -2.2109
H -0.1736 -0.8306 -0.8831
C -2.0417 0.7710 -1.6142
O 2.6265 1.2287 -2.6044
N -2.2785 1.0222 -0.3213
H -1.5899 2.9603 0.2667
H 3.0017 -2.7151 -2.0624
H 0.9517 2.6002 1.2044
C -2.5003 1.5022 1.7081
C 1.7208 0.1391 -0.5917
C 2.5807 -1.7151 -2.1717
O 0.4672 0.2995 1.9641
H 0.5846 4.1681 0.4268
H -0.6388 -3.4964 2.9596
H 0.6781 0.6293 -2.4161
H 0.4579 -2.2042 2.4771
H 0.8957 2.9203 -2.1819
H -0.9424 -0.5182 3.8020
C -0.4617 -2.7238 2.2126
SMILES: CON[C@H]1OCCCC[C@@H]1NC(=O)N([C@H]1CCN1C=O)C(C)(C)C

39
C15H16N4O3S
H 3.3407 3.3281 -0.1739
H 0.3291 1.7801 2.0927
H 2.0915 4.2837 2.0050
H -0.0847 -4.7686 -3.0885
C 0.5729 2.7586 0.1880
H -1.4934 -8.0000 -1.1230
C 1.7150 1.9118 -0.3732
H -1.5718 2.9724 -0.0467
N -1.6127 -6.0703 -0.4946
H 3.8528 1.6467 -0.2743
N -0.6512 -6.6908 -2.4317
C -1.9615 -1.5755 0.9639
H -0.2763 3.4237 2.0501
C 0.6625 4.1924 -0.3026
C 0.5461 2.7808 1.7213
H -2.7922 -0.4288 2.5780
H -0.0342 4.8883 0.2068
O -0.3206 -2.6103 -2.1079
C -1.1587 -4.9950 -1.1218
N -1.2782 -7.0415 -1.3273
C -1.1984 0.9016 0.0709
C 3.0942 2.3129 0.1333
H -0.7426 2.3099 -1.4611
C -0.8773 -0.2218 -0.6884
H 1.7047 1.9946 -1.4629
C -0.5547 -5.3636 -2.3332
C 1.8525 3.2684 2.3317
O -1.3675 -3.8008 -0.4964
N -1.8809 0.8130 1.2211
C -0.9170 -2.6584 -1.0679
S 3.2371 2.1840 1.9290
H -0.3397 -0.1311 -1.6214
O 1.3769 4.5851 -1.1910
C -1.2641 -1.4761 -0.2347
C -0.7939 2.2783 -0.3708
H 1.5367 0.8670 -0.1124
H 1.7836 3.2808 3.4182
C -2.2436 -0.3990 1.6458
H -2.2808 -2.5308 1.3495
SMILES: O=CC1(Cc2cc(C(=O)Oc3cn[nH]n3)ccn2)CCSCC1

50
C14H30BN2O2P
O 0.6597 2.9587 2.2369
C 2.1452 -0.4381 -2.8779
H 1.1566 0.4924 0.8272
H -1.6593 -0.0483 3.8331
H -0.2737 1.1312 4.6366
B -0.0478 2.0054 2.9040
C 1.6116 -0.7674 -1.4815
H -5.3042 0.0167 2.9476
H 2.3095 -0.4285 -5.7417
C -3.3597 -2.2316 3.2491
C -1.5324 -0.1433 2.7445
H 3.9854 -1.2984 -2.6156
C -4.2792 0.3768 3.0304
H 3.6860 1.0642 -2.5614
H -0.6191 -2.1101 2.8866
H -0.3496 -0.2241 -1.5486
C -0.0880 -1.2501 0.9738
H 1.3778 -1.8423 -1.4523
H 0.9825 0.7236 -5.8012
H 2.8789 -2.3201 -3.2320
C 1.7256 0.2701 -5.1470
C 0.2414 0.1110 0.3572
H -1.7767 0.7572 0.0954
H 2.4231 -0.6054 -0.7642
H 3.6549 1.2599 -4.9303
H 0.5083 -0.7757 2.9793
H -4.0166 0.4513 4.0882
H -0.6060 2.0693 0.2193
C -0.8841 1.0996 0.6290
H -4.2412 1.3682 2.5821
H 0.2017 0.0835 -3.6247
C 1.0778 -0.4673 -3.9717
H 0.7666 -1.4846 -4.2186
H -4.3894 -2.5843 3.1956
P -3.1716 -0.7834 2.1319
O 0.2480 1.8223 4.2278
C 2.6587 1.3189 -4.4972
H -3.1287 -1.9787 4.2867
C -0.3924 -1.1296 2.4651
H 2.0254 1.6451 -2.4320
H 0.7426 -1.9427 0.8255
H 1.2881 3.4004 2.8126
H 2.2956 2.3327 -4.6604
C -1.1921 1.2274 2.1286
H -0.9544 -1.6654 0.4485
N 0.4965 0.0754 -1.0785
H -2.0672 1.8843 2.2274
C 2.6867 0.9859 -2.9934
N 3.2136 -1.3641 -3.2686
H -2.7146 -3.0479 2.9291
SMILES: CP(C)[C@H]1CC[C@@H](NCC2(N)CCCC2)C[C@@H]1B(O)O

20
C5H10O4S
O -2.2534 -1.3102 0.3862
C 0.0529 -1.2811 -0.3177
H -0.0304 -1.3365 -1.4035
H -0.5871 1.8156 2.1066
C 0.2184 0.1781 0.1023
H 0.6662 1.1605 3.1881
C -1.1952 -1.8850 0.2662
H -1.8863 -3.4684 0.9587
H 1.1296 2.0709 1.7301
C 1.0723 1.2615 -2.3262
O -0.8764 0.9573 -0.2447
H 0.7506 0.3556 -2.8357
H -1.6646 0.4281 -0.0366
H 0.9232 -1.8492 -0.0061
O -1.0329 -3.1637 0.6223
O 0.4429 0.1227 1.4823
S 1.7089 0.9007 -0.6806
H 1.9013 1.6966 -2.8795
C 0.4070 1.3769 2.1571
H 0.2530 1.9696 -2.2695
SMILES: CO[C@](O)(CC(=O)O)SC